**Heats of reaction (computed, isolated molecules, 298.15 K, machine-learned potential, ±0.03 eV)**

reaction: type, ΔH (eV)
CC(C)(O)CC(N)=O = CC(C)=CC(N)=O + O: loss of water, 0.599
CC(C)(O)CC(N)=O + C = CC(C)(C)O + CC(N)=O: exchange of groups with methane, 0.236
CC(=O)COc1cccc(S(C)(=O)=O)c1 + ClCl = CC(=O)C(Cl)Oc1cccc(S(C)(=O)=O)c1 + Cl: chlorination of a saturated carbon, -1.266
CC(=O)COc1cccc(S(C)(=O)=O)c1 + [H][H] = CC(O)COc1cccc(S(C)(=O)=O)c1: hydrogenation of the C=O bond, -0.763
COc1cc(=O)cco1 + ClCl = COc1cc(=O)cc(Cl)o1 + Cl: chlorination of the aromatic ring, -1.169
COc1cc(=O)cco1 + ClCl = O=c1ccoc(OCCl)c1 + Cl: chlorination of a saturated carbon, -1.193
C#CCC(=C)O + O = C#CCC(C)(O)O: addition of water to the C=C bond, -0.791
C#CCC(=C)O + Cl = C#CCC(C)(O)Cl: addition of hydrogen chloride to the C=C bond, -0.762
CC(C)C=CC=NB(O)O + O = CC(C)CC(O)C=NB(O)O: addition of water to the C=C bond, -0.375
CC(C)C=CC=NB(O)O + Br = CC(C)CC(Br)C=NB(O)O: addition of hydrogen bromide to the C=C bond, -0.564
CC(C)CC(=O)c1cccc(N)c1 + ClCl = CC(C)CC(=O)c1cccc(N)c1Cl + Cl: chlorination of the aromatic ring, -1.135
CC(C)CC(=O)c1cccc(N)c1 + ClCl = CC(C)CC(=O)c1cc(N)ccc1Cl + Cl: chlorination of the aromatic ring, -1.091
CC1(NO)CCCCC1 + ClCl = ONC1(CCl)CCCCC1 + Cl: chlorination of a saturated carbon, -1.261
CC1(NO)CCCCC1 + ClCl = CC1(NO)CCC(Cl)CC1 + Cl: chlorination of a saturated carbon, -1.424
CC(=O)OCBC1CO1 + O = CC(=O)OCBC(O)CO: opening of the epoxide with water, -0.882
CC(=O)OCBC1CO1 + O = CC(=O)O + OCBC1CO1: hydrolysis of the C(=O)-O bond, 0.100
CCN1CC1N(C)C + ClCl = CN(C)C1CN1CCCl + Cl: chlorination of a saturated carbon, -1.217
CCN1CC1N(C)C + C = CC + CN(C)C1CN1C: exchange of groups with methane, 0.224
CSCC(=O)CCN + [H][H] = CSCC(O)CCN: hydrogenation of the C=O bond, -0.666
CSCC(=O)CCN + C = CCCN + CSCC=O: exchange of groups with methane, 0.493
C[Si](C)(C)c1ccc(F)o1 + O[N+](=O)[O-] = C[Si](C)(C)c1cc([N+](=O)[O-])c(F)o1 + O: nitration of the aromatic ring with nitric acid, -1.082
C[Si](C)(C)c1ccc(F)o1 + ClCl = C[Si](C)(C)c1cc(Cl)c(F)o1 + Cl: chlorination of the aromatic ring, -1.058
O=C1C=CC=CC1c1ccccc1 + Cl = O=C1C(Cl)CC=CC1c1ccccc1: addition of hydrogen chloride to the C=C bond, -0.303
O=C1C=CC=CC1c1ccccc1 + O = OC1(O)C=CC=CC1c1ccccc1: hydration of the carbonyl group, -0.068